Calculated bond dissociation enthalpies (isolated molecules, 298.15 K, machine-learned potential, ±0.4 kcal/mol)

NN=CCF:

bond	radicals formed	bond dissociation enthalpy (kcal/mol)
C-H	NN=[C]CF + hydrogen atom, [H]	102.6
C-F	[CH2]C=NN + fluorine atom, [F]	94.7
C-C	[CH]=NN + [CH2]F	93.8
N-H	[NH]N=CCF + hydrogen atom, [H]	90.6
C-H	NN=C[CH]F + hydrogen atom, [H]	84.5
N-N	amino radical, [NH2] + [N]=CCF	63.9

NN=CCO:

bond	radicals formed	bond dissociation enthalpy (kcal/mol)
O-H	NN=CC[O] + hydrogen atom, [H]	106.8
C-H	NN=[C]CO + hydrogen atom, [H]	102.3
C-C	[CH]=NN + [CH2]O	90.9
N-H	[NH]N=CCO + hydrogen atom, [H]	90.6
C-O	[CH2]C=NN + hydroxyl radical, [OH]	78.3
C-H	NN=C[CH]O + hydrogen atom, [H]	76.5
N-N	amino radical, [NH2] + [N]=CCO	63.9

NN=CCl:

bond	radicals formed	bond dissociation enthalpy (kcal/mol)
C-H	NN=[C]Cl + hydrogen atom, [H]	107.1
N-H	[NH]N=CCl + hydrogen atom, [H]	93.5
C-Cl	[CH]=NN + chlorine atom, [Cl]	90.9
N-N	amino radical, [NH2] + [N]=CCl	68.4

NN=CF:

bond	radicals formed	bond dissociation enthalpy (kcal/mol)
C-F	[CH]=NN + fluorine atom, [F]	120.5
C-H	NN=[C]F + hydrogen atom, [H]	110.2
N-H	[NH]N=CF + hydrogen atom, [H]	93.1
N-N	amino radical, [NH2] + [N]=CF	69.9

NN=CO:

bond	radicals formed	bond dissociation enthalpy (kcal/mol)
C-H	NN=[C]O + hydrogen atom, [H]	108.6
C-O	[CH]=NN + hydroxyl radical, [OH]	107.9
N-H	[NH]N=CO + hydrogen atom, [H]	85.1
O-H	NN=C[O] + hydrogen atom, [H]	74.5
N-N	amino radical, [NH2] + [N]=CO	67.3

NN=COC(F)(F)F:

bond	radicals formed	bond dissociation enthalpy (kcal/mol)
C-F	NN=CO[C](F)F + fluorine atom, [F]	127.8
C-H	NN=[C]OC(F)(F)F + hydrogen atom, [H]	108.9
C-O	[CH]=NN + [O]C(F)(F)F	104.7
N-H	[NH]N=COC(F)(F)F + hydrogen atom, [H]	93.0
N-N	amino radical, [NH2] + [N]=COC(F)(F)F	69.7
C-O	NN=C[O] + F[C](F)F	66.3